Computed electron affinities of radicals (isolated molecules, 298.15 K, from a machine-learned potential, ±2 kJ/mol)

| radical | anion | electron affinity (kJ/mol) |
| --- | --- | --- |
| CC(=O)CC1C[N]1 | CC(=O)CC1C[N-]1 | 134 |
| CC(=O)[CH]C1CN1 | CC(=O)[CH-]C1CN1 | 192 |
| [CH2]C(=O)CC1CN1 | [CH2-]C(=O)CC1CN1 | 212 |
| C[CH]C(=O)OC(=O)Cc1ccc(C)cc1 | C[CH-]C(=O)OC(=O)Cc1ccc(C)cc1 | 225 |
| CCC(=O)OC(=O)[CH]c1ccc(C)cc1 | CCC(=O)OC(=O)[CH-]c1ccc(C)cc1 | 252 |
| CC#CCC([O])(O)C1CO1 | CC#CCC([O-])(O)C1CO1 | 270 |
| [O]P(=O)(O)OCCc1ccccc1 | O=P([O-])(O)OCCc1ccccc1 | 424 |